Computed geometry (isolated molecules, Å, at the energy minimum):

19
C5H9N2O2P
H 0.722 2.452 2.284
H -1.331 -0.045 1.704
C -0.313 -0.366 1.930
C 0.378 -0.904 -1.525
P 0.930 0.493 0.887
H -0.091 -0.131 2.971
C 0.114 0.401 -0.780
H -0.240 -1.446 1.815
O -1.502 -2.019 -0.713
H 1.009 2.908 0.607
O 0.450 -2.865 -0.267
H -0.614 2.395 1.120
H 1.436 -1.154 -1.541
C 0.456 2.227 1.252
H 0.544 1.203 -1.383
N -0.288 -2.043 -0.781
C -0.153 -0.871 -2.888
H -0.963 0.565 -0.722
N -0.545 -0.800 -3.972
SMILES: CP(C)C[C@H](C#N)[N+](=O)[O-]